Computed electron affinities of radicals (isolated molecules, 298.15 K, ±2 kJ/mol)

radical,anion,electron affinity (kJ/mol)
CC(C)c1ccncc1[NH],CC(C)c1ccncc1[NH-],184
[CH2]C(=O)NCOC(=O)CC(C)C,[CH2-]C(=O)NCOC(=O)CC(C)C,185
CC(=O)NCOC(=O)[CH]C(C)C,CC(=O)NCOC(=O)[CH-]C(C)C,200
[O]Nc1cnnnc1,[O-]Nc1cnnnc1,212
O[N]c1cnnnc1,O[N-]c1cnnnc1,247
CC(=O)[N]COC(=O)CC(C)C,CC(=O)[N-]COC(=O)CC(C)C,295